# Computed proton affinities of C#CON=Cc1nnon1 (isolated molecules, 298.15 K, machine-learned potential, ±0.02 eV)

ion formed: atom, proton affinity (eV)
C#CO[NH+]=Cc1nnon1: N, 7.923
C#CON=Cc1non[nH+]1: N, 7.728
C#CON=Cc1nno[nH+]1: N, 7.576
C#CON=Cc1n[nH+]on1: N, 7.151